## Calculated bond lengths and angles (isolated molecules, atoms numbered as in the SMILES, hydrogens last)

### COc1ccc([C@H]2CC[C@H]([N+](=O)[O-])CC2)cc1

{"bond": "C1-O2", "length_angstrom": 1.414}
{"bond": "O2-C3", "length_angstrom": 1.360}
{"bond": "C3:C4", "length_angstrom": 1.390}
{"bond": "C4:C5", "length_angstrom": 1.396}
{"bond": "C5:C6", "length_angstrom": 1.388}
{"bond": "C6-C7", "length_angstrom": 1.507}
{"bond": "C7-C8", "length_angstrom": 1.531}
{"bond": "C8-C9", "length_angstrom": 1.525}
{"bond": "C9-C10", "length_angstrom": 1.520}
{"bond": "C10-N11", "length_angstrom": 1.502}
{"bond": "N11=O12", "length_angstrom": 1.222}
{"bond": "N11-O13", "length_angstrom": 1.222}
{"bond": "C10-C14", "length_angstrom": 1.520}
{"bond": "C14-C15", "length_angstrom": 1.525}
{"bond": "C6:C16", "length_angstrom": 1.401}
{"bond": "C16:C17", "length_angstrom": 1.383}
{"bond": "C17:C3", "length_angstrom": 1.397}
{"bond": "C15-C7", "length_angstrom": 1.531}

{"angle": "C1-O2-C3", "value_degrees": 116.8}
{"angle": "O2-C3-C4", "value_degrees": 124.6}
{"angle": "O2-C3-C17", "value_degrees": 115.8}
{"angle": "C4-C3-C17", "value_degrees": 119.6}
{"angle": "C3-C4-C5", "value_degrees": 119.3}
{"angle": "C4-C5-C6", "value_degrees": 121.9}
{"angle": "C5-C6-C7", "value_degrees": 120.9}
{"angle": "C5-C6-C16", "value_degrees": 117.7}
{"angle": "C7-C6-C16", "value_degrees": 121.4}
{"angle": "C6-C7-C8", "value_degrees": 112.0}
{"angle": "C6-C7-C15", "value_degrees": 112.1}
{"angle": "C8-C7-C15", "value_degrees": 109.9}
{"angle": "C7-C8-C9", "value_degrees": 111.5}
{"angle": "C8-C9-C10", "value_degrees": 109.7}

### O[C@@H]1CN[C@@H]2C[C@@H](NCc3ccc4c(c3)NCCCC4)[C@H]2C1

{"bond": "O1-C2", "length_angstrom": 1.421}
{"bond": "C2-C3", "length_angstrom": 1.533}
{"bond": "C3-N4", "length_angstrom": 1.475}
{"bond": "N4-C5", "length_angstrom": 1.452}
{"bond": "C5-C6", "length_angstrom": 1.539}
{"bond": "C6-C7", "length_angstrom": 1.568}
{"bond": "C7-N8", "length_angstrom": 1.454}
{"bond": "N8-C9", "length_angstrom": 1.466}
{"bond": "C9-C10", "length_angstrom": 1.509}
{"bond": "C10:C11", "length_angstrom": 1.391}
{"bond": "C11:C12", "length_angstrom": 1.391}
{"bond": "C12:C13", "length_angstrom": 1.393}
{"bond": "C13:C14", "length_angstrom": 1.404}
{"bond": "C14:C15", "length_angstrom": 1.395}
{"bond": "C14-N16", "length_angstrom": 1.409}
{"bond": "N16-C17", "length_angstrom": 1.467}
{"bond": "C17-C18", "length_angstrom": 1.518}
{"bond": "C18-C19", "length_angstrom": 1.521}
{"bond": "C19-C20", "length_angstrom": 1.529}
{"bond": "C7-C21", "length_angstrom": 1.546}
{"bond": "C21-C22", "length_angstrom": 1.509}
{"bond": "C22-C2", "length_angstrom": 1.545}
{"bond": "C21-C5", "length_angstrom": 1.515}
{"bond": "C15:C10", "length_angstrom": 1.393}
{"bond": "C20-C13", "length_angstrom": 1.503}

{"angle": "O1-C2-C3", "value_degrees": 109.1}
{"angle": "O1-C2-C22", "value_degrees": 110.6}
{"angle": "C3-C2-C22", "value_degrees": 112.9}
{"angle": "C2-C3-N4", "value_degrees": 110.5}
{"angle": "C3-N4-C5", "value_degrees": 104.8}
{"angle": "N4-C5-C6", "value_degrees": 128.7}
{"angle": "N4-C5-C21", "value_degrees": 110.7}
{"angle": "C6-C5-C21", "value_degrees": 88.0}
{"angle": "C5-C6-C7", "value_degrees": 86.3}
{"angle": "C6-C7-N8", "value_degrees": 111.4}
{"angle": "C6-C7-C21", "value_degrees": 85.9}
{"angle": "N8-C7-C21", "value_degrees": 112.5}
{"angle": "C7-N8-C9", "value_degrees": 113.5}
{"angle": "N8-C9-C10", "value_degrees": 114.8}

### O[C@@H]1CN[C@@H]2C[C@H](NCc3ccc4c(c3)NCCCC4)[C@@H]2C1

{"bond": "O1-C2", "length_angstrom": 1.420}
{"bond": "C2-C3", "length_angstrom": 1.520}
{"bond": "C3-N4", "length_angstrom": 1.454}
{"bond": "N4-C5", "length_angstrom": 1.443}
{"bond": "C5-C6", "length_angstrom": 1.555}
{"bond": "C6-C7", "length_angstrom": 1.539}
{"bond": "C7-N8", "length_angstrom": 1.447}
{"bond": "N8-C9", "length_angstrom": 1.465}
{"bond": "C9-C10", "length_angstrom": 1.509}
{"bond": "C10:C11", "length_angstrom": 1.393}
{"bond": "C11:C12", "length_angstrom": 1.389}
{"bond": "C12:C13", "length_angstrom": 1.395}
{"bond": "C13:C14", "length_angstrom": 1.403}
{"bond": "C14:C15", "length_angstrom": 1.397}
{"bond": "C14-N16", "length_angstrom": 1.409}
{"bond": "N16-C17", "length_angstrom": 1.467}
{"bond": "C17-C18", "length_angstrom": 1.518}
{"bond": "C18-C19", "length_angstrom": 1.521}
{"bond": "C19-C20", "length_angstrom": 1.529}
{"bond": "C7-C21", "length_angstrom": 1.556}
{"bond": "C21-C22", "length_angstrom": 1.530}
{"bond": "C22-C2", "length_angstrom": 1.519}
{"bond": "C21-C5", "length_angstrom": 1.545}
{"bond": "C15:C10", "length_angstrom": 1.391}
{"bond": "C20-C13", "length_angstrom": 1.504}

{"angle": "O1-C2-C3", "value_degrees": 111.0}
{"angle": "O1-C2-C22", "value_degrees": 111.3}
{"angle": "C3-C2-C22", "value_degrees": 109.7}
{"angle": "C2-C3-N4", "value_degrees": 108.9}
{"angle": "C3-N4-C5", "value_degrees": 114.6}
{"angle": "N4-C5-C6", "value_degrees": 124.4}
{"angle": "N4-C5-C21", "value_degrees": 116.2}
{"angle": "C6-C5-C21", "value_degrees": 88.5}
{"angle": "C5-C6-C7", "value_degrees": 86.8}
{"angle": "C6-C7-N8", "value_degrees": 116.8}
{"angle": "C6-C7-C21", "value_degrees": 88.7}
{"angle": "N8-C7-C21", "value_degrees": 117.6}
{"angle": "C7-N8-C9", "value_degrees": 113.3}
{"angle": "N8-C9-C10", "value_degrees": 115.0}